# Acidities of CC(=O)CC(O)C=Cc1ccc([N+](=O)[O-])cc1 (computed, gas phase, 298.15 K, from a machine-learned potential, ±0.03 eV)

ion formed                                 atom  deprotonation enthalpy (eV)
CC(=O)[CH-]C(O)C=Cc1ccc([N+](=O)[O-])cc1   C     15.041
[CH2-]C(=O)CC(O)C=Cc1ccc([N+](=O)[O-])cc1  C     15.102
CC(=O)CC([O-])C=Cc1ccc([N+](=O)[O-])cc1    O     15.258